Calculated proton affinities (gas phase, 298.15 K, machine-learned potential, ±2 kJ/mol)

**CSc1ccc2c(C=O)c[nH]c2c1**

ion formed	atom	proton affinity (kJ/mol)
CSc1ccc2c(C=[OH+])c[nH]c2c1	O	909.4
C[SH+]c1ccc2c(C=O)c[nH]c2c1	S	855.0

**CSc1ccc2c(CN)c[nH]c2c1**

ion formed	atom	proton affinity (kJ/mol)
CSc1ccc2c(C[NH3+])c[nH]c2c1	N	947.5
C[SH+]c1ccc2c(CN)c[nH]c2c1	S	882.1

**CSc1ccc2c(Cl)c[nH]c2c1**

ion formed	atom	proton affinity (kJ/mol)
C[SH+]c1ccc2c(Cl)c[nH]c2c1	S	860.8

**CSc1ccc2c(N(C)C)c[nH]c2c1**

ion formed	atom	proton affinity (kJ/mol)
CSc1ccc2c([NH+](C)C)c[nH]c2c1	N	960.4
C[SH+]c1ccc2c(N(C)C)c[nH]c2c1	S	878.5